# Calculated bond dissociation enthalpy by substituent (isolated molecules, 298.15 K, machine-learned potential, ±2 kJ/mol)

substituent: molecule | product | bond dissociation enthalpy (kJ/mol)
methylthio: CSc1ccc(CO)o1 | CSc1c[c]c(CO)o1 + [H] | 501.0
tert-butyl: CC(C)(C)c1ccc(CO)o1 | CC(C)(C)c1c[c]c(CO)o1 + [H] | 501.1
phosphonooxy: O=P(O)(O)Oc1ccc(CO)o1 | O=P(O)(O)Oc1c[c]c(CO)o1 + [H] | 502.1
H: OCc1ccco1 | OCc1[c]cco1 + [H] | 502.4
methylsulfonyl: CS(=O)(=O)c1ccc(CO)o1 | CS(=O)(=O)c1c[c]c(CO)o1 + [H] | 504.0

cyano: N#CCNC(=O)OCC(F)(F)F | [CH2]C#N + [NH]C(=O)OCC(F)(F)F | 360.0
mercapto: O=C(NCS)OCC(F)(F)F | [NH]C(=O)OCC(F)(F)F + [CH2]S | 384.4
dimethylamino: CN(C)CNC(=O)OCC(F)(F)F | [CH2]N(C)C + [NH]C(=O)OCC(F)(F)F | 388.2
carboxy: O=C(O)CNC(=O)OCC(F)(F)F | [CH2]C(=O)O + [NH]C(=O)OCC(F)(F)F | 389.8
H: CNC(=O)OCC(F)(F)F | [CH3] + [NH]C(=O)OCC(F)(F)F | 404.0